Bonds broken and formed, calculated (isolated molecules, 298.15 K, bond dissociation enthalpies in kJ/mol, ±2 kJ/mol)

O=C[SiH2]CCC(=O)O + ClCl (chlorine) -> Cl (hydrogen chloride) + O=C[SiH2]CC(Cl)C(=O)O: ΔH -106.3 kJ/mol
  broken: H-C in O=C[SiH2]CCC(=O)O 385.8, Cl-Cl in ClCl (chlorine) 242.0
  formed: H-Cl in Cl (hydrogen chloride) 431.1, C-Cl in O=C[SiH2]CC(Cl)C(=O)O 303.0